# Conformers, calculated (isolated molecules, atoms numbered as in the SMILES, hydrogens last, ±0.4 kJ/mol)

## FC(F)(F)[C@H]1C[C@@H]2CCC[C@H]1C2

conformer: shape, relative energy (kJ/mol)
1: F1-C2-C5-C6 178°; C6 on C7 axial; C5 on C11 axial, 0.00
2: F1-C2-C5-C6 -63°, 23.30

## F[C@H]1C[C@H]2CCC[C@@H]1C2

1: C3 on C4 axial; C2 on C8 axial, 0.00
2: differs in other angles, 22.46

## F[C@H]1C[C@@H]2CCC[C@H]1C2

1: C3 on C4 axial; C2 on C8 axial, 0.00
2: differs in other angles, 21.61

## N#Cc1ccc([C@H]2C[C@H]3CCC[C@@H]2C3)cc1

1: C5-C6-C7-C8 -162°; C8 on C9 axial; C7 on C13 axial, 0.00
2: C5-C6-C7-C8 28°, 21.50
3: C5-C6-C7-C8 151°, 23.55

## NC[C@H]1C[C@H]2CCC[C@@H]1C2

1: H11-N1-C2-C3 -178°; N1-C2-C3-C4 180°; C4 on C5 axial; C3 on C9 axial, 0.00
2: H11-N1-C2-C3 -60°; N1-C2-C3-C4 64°; C4 on C5 axial; C3 on C9 axial, 1.16
3: H11-N1-C2-C3 165°; N1-C2-C3-C4 -52°; C4 on C5 axial; C3 on C9 axial, 11.82
4: H11-N1-C2-C3 -60°; N1-C2-C3-C4 -53°; C4 on C5 axial; C3 on C9 axial, 14.57

## O=C(O)C[C@H]1C[C@H]2CCC[C@@H]1C2

1: O1-C2-O3-H13 -1°; O1-C2-C4-C5 -12°; C2-C4-C5-C6 174°; C6 on C7 axial; C5 on C11 axial, 0.00
2: O1-C2-O3-H13 1°; O1-C2-C4-C5 14°; C2-C4-C5-C6 66°; C6 on C7 axial; C5 on C11 axial, 0.05
3: O1-C2-O3-H13 0°; O1-C2-C4-C5 106°; C2-C4-C5-C6 178°; C6 on C7 axial; C5 on C11 axial, 1.12
4: O1-C2-O3-H13 0°; O1-C2-C4-C5 70°; C2-C4-C5-C6 -50°; C6 on C7 axial; C5 on C11 axial, 14.92
5: O1-C2-O3-H13 1°; O1-C2-C4-C5 -103°; C2-C4-C5-C6 -56°; C6 on C7 axial; C5 on C11 axial, 15.46